Bonds broken and formed, computed (isolated molecules, 298.15 K, bond dissociation enthalpies in kJ/mol, from a machine-learned potential, ±1.9 kJ/mol):

CC(N)C1CC1 + hydrogen peroxide (OO) -> NC(O)C1CC1 + methanol (CO)
Broken: C-C in CC(N)C1CC1 347, O-O in hydrogen peroxide (OO) 210
Formed: C-O in NC(O)C1CC1 390, C-O in methanol (CO) 384
ΔH = 557 - 774 = -217 kJ/mol

CC(N)CC#N + methane (C) -> ethane (CC) + N#CCCN
Broken: C-C in CC(N)CC#N 351, C-H in methane (C) 438
Formed: C-C in ethane (CC) 377, C-H in N#CCCN 386
ΔH = 789 - 763 = 26 kJ/mol